Reaction energies (computed, gas phase, 298.15 K, ±3 kJ/mol)

{"reaction": "COC(=O)c1ccccc1Cl + O[N+](=O)[O-] → COC(=O)c1cc([N+](=O)[O-])ccc1Cl + O", "type": "nitration of the aromatic ring with nitric acid", "reaction_enthalpy_kj_per_mol": -120.8}
{"reaction": "COC(=O)c1ccccc1Cl + O → CO + O=C(O)c1ccccc1Cl", "type": "hydrolysis of the C(=O)-O bond", "reaction_enthalpy_kj_per_mol": 21.6}
{"reaction": "CC(C)c1noc2c1NCC1CCCCC21 + ClCl → CC(C)c1noc2c1NCC1CCCCC21Cl + Cl", "type": "chlorination of a saturated carbon", "reaction_enthalpy_kj_per_mol": -131.3}
{"reaction": "CC(C)c1noc2c1NCC1CCCCC21 + C → CC + CCc1noc2c1NCC1CCCCC21", "type": "exchange of groups with methane", "reaction_enthalpy_kj_per_mol": 16.8}
{"reaction": "NCc1ccnnn1 + ClCl → NCc1cc(Cl)nnn1 + Cl", "type": "chlorination of the aromatic ring", "reaction_enthalpy_kj_per_mol": -122.7}
{"reaction": "NCc1ccnnn1 + O[N+](=O)[O-] → NCc1cc([N+](=O)[O-])nnn1 + O", "type": "nitration of the aromatic ring with nitric acid", "reaction_enthalpy_kj_per_mol": -100.5}
{"reaction": "CC(=O)NCS(=O)(=O)O + ClCl → CC(=O)NC(Cl)S(=O)(=O)O + Cl", "type": "chlorination of a saturated carbon", "reaction_enthalpy_kj_per_mol": -96.0}
{"reaction": "CC(=O)NCS(=O)(=O)O + ClCl → O=C(CCl)NCS(=O)(=O)O + Cl", "type": "chlorination of a saturated carbon", "reaction_enthalpy_kj_per_mol": -105.9}